## Bond dissociation enthalpy by substituent, computed (isolated molecules, 298.15 K, ±0.02 eV)

substituent        molecule             product                      bond dissociation enthalpy (eV)
methoxycarbonyl    COC(=O)c1cc(Cl)no1   COC(=O)c1[c]c(Cl)no1 + [H]   5.364
dimethylphosphino  CP(C)c1cc(Cl)no1     CP(C)c1[c]c(Cl)no1 + [H]     5.314
H                  Clc1ccon1            Clc1[c]con1 + [H]            5.325
fluoro             Fc1cc(Cl)no1         Fc1[c]c(Cl)no1 + [H]         5.390
tert-butyl         CC(C)(C)c1cc(Cl)no1  CC(C)(C)c1[c]c(Cl)no1 + [H]  5.303

substituent  molecule                    product                              bond dissociation enthalpy (eV)
ethyl        CCCNS(=O)(=O)CCC            CC[CH]NS(=O)(=O)CCC + [H]            4.100
nitro        CCCS(=O)(=O)NC[N+](=O)[O-]  CCCS(=O)(=O)N[CH][N+](=O)[O-] + [H]  3.924
chloro       CCCS(=O)(=O)NCCl            CCCS(=O)(=O)N[CH]Cl + [H]            4.195
acetamido    CCCS(=O)(=O)NCNC(C)=O       CCCS(=O)(=O)N[CH]NC(C)=O + [H]       4.317
acetoxy      CCCS(=O)(=O)NCOC(C)=O       CCCS(=O)(=O)N[CH]OC(C)=O + [H]       4.340

substituent    molecule         product                  bond dissociation enthalpy (eV)
isopropyl      CCc1ncccc1C(C)C  CCc1ncc[c]c1C(C)C + [H]  4.798
hydroxy        CCc1ncccc1O      CCc1ncc[c]c1O + [H]      4.882
bromo          CCc1ncccc1Br     CCc1ncc[c]c1Br + [H]     4.906
hydroxymethyl  CCc1ncccc1CO     CCc1ncc[c]c1CO + [H]     4.843
vinyl          C=Cc1cccnc1CC    C=Cc1[c]ccnc1CC + [H]    4.831